**Reaction thermochemistry (computed, gas phase, 298.15 K, from a machine-learned potential, ±0.5 kcal/mol)**

reaction                           type                               ΔH (kcal/mol)  Gibbs energy of reaction (kcal/mol)
O=C(CO)CCO + NO = OCCC(CO)=NO + O  oxime formation                    -8.4           -6.7
O=C(CO)CF = O=CC(=O)CF + [H][H]    loss of hydrogen from the alcohol  25.8           17.0